Computed conformers (isolated molecules, atoms numbered as in the SMILES, hydrogens last, ±0.1 kcal/mol)

CN[C@@H]1C[C@@H]2N([Si](C)(C)C)[C@H](NO)[C@H](C(C)C)[C@@]2(S)C1

conformer: shape, ΔE (kcal/mol)
- 1: C1-N2-C3-C4 -171°; C5-N6-Si7-C8 166°; N6-C11-N12-O13 162°; C11-N12-O13-H40 -123°; C11-C14-C15-C16 73°, 0.00
- 2: C1-N2-C3-C4 -164°; C5-N6-Si7-C8 -70°; N6-C11-N12-O13 -49°; C11-N12-O13-H40 35°; C11-C14-C15-C16 64°, 0.14
- 3: C1-N2-C3-C4 -63°; C5-N6-Si7-C8 4°; N6-C11-N12-O13 72°; C11-N12-O13-H40 -121°; C11-C14-C15-C16 -175°, 0.32
- 4: C1-N2-C3-C4 -63°; C5-N6-Si7-C8 57°; N6-C11-N12-O13 105°; C11-N12-O13-H40 127°; C11-C14-C15-C16 -177°, 1.20
- 5: C1-N2-C3-C4 -173°; C5-N6-Si7-C8 171°; N6-C11-N12-O13 150°; C11-N12-O13-H40 -57°; C11-C14-C15-C16 70°, 2.59

CN[C@@H]1C[C@@H]2N([Si](C)(C)C)[C@H](NO)[C@H](C(C)C)[C@]2(S)C1

- 1: C1-N2-C3-C4 -173°; C5-N6-Si7-C8 73°; N6-C11-N12-O13 73°; C11-N12-O13-H40 -106°; C11-C14-C15-C16 58°, 0.00
- 2: C1-N2-C3-C4 -63°; C5-N6-Si7-C8 74°; N6-C11-N12-O13 71°; C11-N12-O13-H40 -85°; C11-C14-C15-C16 56°, 0.12
- 3: C1-N2-C3-C4 -61°; C5-N6-Si7-C8 72°; N6-C11-N12-O13 -39°; C11-N12-O13-H40 41°; C11-C14-C15-C16 59°, 1.99
- 4: C1-N2-C3-C4 -171°; C5-N6-Si7-C8 -163°; N6-C11-N12-O13 -53°; C11-N12-O13-H40 -132°; C11-C14-C15-C16 58°, 2.36

CN[C@@H]1C[C@H]2N([Si](C)(C)C)[C@@H](NO)[C@@H](C(C)C)[C@]2(S)C1

- 1: C1-N2-C3-C4 -174°; C5-N6-Si7-C8 63°; N6-C11-N12-O13 -145°; C11-N12-O13-H40 -123°; C11-C14-C15-C16 -69°, 0.00
- 2: C1-N2-C3-C4 -173°; C5-N6-Si7-C8 119°; N6-C11-N12-O13 -68°; C11-N12-O13-H40 -125°; C11-C14-C15-C16 -62°, 0.28
- 3: C1-N2-C3-C4 -78°; C5-N6-Si7-C8 -119°; N6-C11-N12-O13 -67°; C11-N12-O13-H40 -125°; C11-C14-C15-C16 177°, 0.30
- 4: C1-N2-C3-C4 -178°; C5-N6-Si7-C8 -170°; N6-C11-N12-O13 -162°; C11-N12-O13-H40 123°; C11-C14-C15-C16 -74°, 2.15
- 5: C1-N2-C3-C4 65°; C5-N6-Si7-C8 -171°; N6-C11-N12-O13 -162°; C11-N12-O13-H40 124°; C11-C14-C15-C16 -74°, 2.90

O=C(Cc1ccco1)Cc1cccs1

- 1: O1-C2-C3-C4 135°; C2-C3-C4-C5 120°; O1-C2-C9-C10 119°; C2-C9-C10-C11 114°, 0.00
- 2: O1-C2-C3-C4 132°; C2-C3-C4-C5 120°; O1-C2-C9-C10 108°; C2-C9-C10-C11 -66°, 0.19
- 3: O1-C2-C3-C4 130°; C2-C3-C4-C5 118°; O1-C2-C9-C10 109°; C2-C9-C10-C11 -74°, 0.20
- 4: O1-C2-C3-C4 115°; C2-C3-C4-C5 -93°; O1-C2-C9-C10 116°; C2-C9-C10-C11 105°, 0.47

C[Si](C)(C)c1nnc(CCS)c(C(F)(F)B(O)O)n1

- 1: C1-Si2-C5-N6 93°; N7-C8-C9-C10 80°; C8-C9-C10-S11 -178°; C9-C10-S11-H33 -67°; C8-C12-C13-F14 51°; hydrogen bond O18-H···N19 1.87 Å, 0.00
- 2: C1-Si2-C5-N6 2°; N7-C8-C9-C10 80°; C8-C9-C10-S11 -180°; C9-C10-S11-H33 66°; C8-C12-C13-F14 54°, 1.27
- 3: C1-Si2-C5-N6 80°; N7-C8-C9-C10 20°; C8-C9-C10-S11 65°; C9-C10-S11-H33 -78°; C8-C12-C13-F14 -36°, 1.53
- 4: C1-Si2-C5-N6 16°; N7-C8-C9-C10 58°; C8-C9-C10-S11 59°; C9-C10-S11-H33 55°; C8-C12-C13-F14 -56°, 4.15
- 5: C1-Si2-C5-N6 166°; N7-C8-C9-C10 53°; C8-C9-C10-S11 63°; C9-C10-S11-H33 -74°; C8-C12-C13-F14 -170°, 5.63

CO/C=C/[C@@H](O)S

- 1: C1-O2-C3-C4 0°; C3-C4-C5-O6 4°; C4-C5-O6-H14 74°; C4-C5-S7-H15 169°, 0.00
- 2: C1-O2-C3-C4 1°; C3-C4-C5-O6 121°; C4-C5-O6-H14 166°; C4-C5-S7-H15 -55°, 0.41
- 3: C1-O2-C3-C4 -172°; C3-C4-C5-O6 -5°; C4-C5-O6-H14 167°; C4-C5-S7-H15 -52°, 1.76
- 4: C1-O2-C3-C4 0°; C3-C4-C5-O6 116°; C4-C5-O6-H14 -44°; C4-C5-S7-H15 -58°, 2.09
- 5: C1-O2-C3-C4 -171°; C3-C4-C5-O6 4°; C4-C5-O6-H14 75°; C4-C5-S7-H15 170°, 2.19